# Calculated reaction energies (isolated molecules, 298.15 K, machine-learned potential, ±3 kJ/mol)

reaction: reaction enthalpy (kJ/mol)
NCCc1cccc(Cl)c1 + ClCl (chlorine) = NCCc1ccc(Cl)c(Cl)c1 + Cl (hydrogen chloride): -113.9
NCCc1cccc(Cl)c1 + ClCl (chlorine) = NC(Cl)Cc1cccc(Cl)c1 + Cl (hydrogen chloride): -149.9
NCCc1cccc(Cl)c1 + O[N+](=O)[O-] (nitric acid) = NCCc1cccc(Cl)c1[N+](=O)[O-] + O (water): -99.1
NCCc1cccc(Cl)c1 + ClCl (chlorine) = NCC(Cl)c1cccc(Cl)c1 + Cl (hydrogen chloride): -124.6
NCCc1cccc(Cl)c1 + O[N+](=O)[O-] (nitric acid) = NCCc1cc(Cl)cc([N+](=O)[O-])c1 + O (water): -121.8
NCCc1cccc(Cl)c1 + C (methane) = CCc1cccc(Cl)c1 + CN (methylamine): 22.7
NCCc1cccc(Cl)c1 + ClCl (chlorine) = NCCc1cccc(Cl)c1Cl + Cl (hydrogen chloride): -114.6
NCCc1cccc(Cl)c1 + C (methane) = CCN (ethylamine) + Cc1cccc(Cl)c1: 15.0
c1cnc2scnc2n1 + O[N+](=O)[O-] (nitric acid) = O=[N+]([O-])c1cnc2scnc2n1 + O (water): -106.5
c1cnc2scnc2n1 + ClCl (chlorine) = Clc1cnc2ncsc2n1 + Cl (hydrogen chloride): -122.0
c1cnc2scnc2n1 + ClCl (chlorine) = Clc1cnc2scnc2n1 + Cl (hydrogen chloride): -122.7
c1cnc2scnc2n1 + O[N+](=O)[O-] (nitric acid) = O=[N+]([O-])c1nc2nccnc2s1 + O (water): -92.5
OCc1cccc2ccc(Cl)cc12 + ClCl (chlorine) = OCc1cccc2ccc(Cl)c(Cl)c12 + Cl (hydrogen chloride): -88.0
OCc1cccc2ccc(Cl)cc12 + O[N+](=O)[O-] (nitric acid) = O=[N+]([O-])c1c(Cl)ccc2cccc(CO)c12 + O (water): -81.3
OCc1cccc2ccc(Cl)cc12 + O[N+](=O)[O-] (nitric acid) = O=[N+]([O-])c1ccc(CO)c2cc(Cl)ccc12 + O (water): -108.7
OCc1cccc2ccc(Cl)cc12 + ClCl (chlorine) = OC(Cl)c1cccc2ccc(Cl)cc12 + Cl (hydrogen chloride): -134.0
OCc1cccc2ccc(Cl)cc12 + ClCl (chlorine) = OCc1ccc(Cl)c2ccc(Cl)cc12 + Cl (hydrogen chloride): -121.1
OCc1cccc2ccc(Cl)cc12 + C (methane) = CO (methanol) + Cc1cccc2ccc(Cl)cc12: 18.3
OCc1cccc2ccc(Cl)cc12 = O=Cc1cccc2ccc(Cl)cc12 + [H][H] (hydrogen): 63.1
CSc1nc([Si](C)(C)CNO)c(SC)[nH]1 + OO (hydrogen peroxide) = CSc1nc([Si](C)(C)CNO)c(S(C)=O)[nH]1 + O (water): -206.6
CSc1nc([Si](C)(C)CNO)c(SC)[nH]1 + ClCl (chlorine) = CSc1nc([Si](C)(CCl)CNO)c(SC)[nH]1 + Cl (hydrogen chloride): -112.1
CSc1nc([Si](C)(C)CNO)c(SC)[nH]1 + OO (hydrogen peroxide) = CSc1[nH]c(S(C)=O)nc1[Si](C)(C)CNO + O (water): -203.3
CSc1nc([Si](C)(C)CNO)c(SC)[nH]1 + ClCl (chlorine) = CSc1[nH]c(SCCl)nc1[Si](C)(C)CNO + Cl (hydrogen chloride): -104.7
CC(C=NO)Oc1cccc2nnccc12 + ClCl (chlorine) = CC(C=NO)Oc1cccc2nnc(Cl)cc12 + Cl (hydrogen chloride): -121.1
CC(C=NO)Oc1cccc2nnccc12 + [H][H] (hydrogen) = CC(CNO)Oc1cccc2nnccc12: -67.2
CC(C=NO)Oc1cccc2nnccc12 + ClCl (chlorine) = CC(Cl)(C=NO)Oc1cccc2nnccc12 + Cl (hydrogen chloride): -117.4
CC(C=NO)Oc1cccc2nnccc12 + ClCl (chlorine) = ON=CC(CCl)Oc1cccc2nnccc12 + Cl (hydrogen chloride): -108.2
CC(C=NO)Oc1cccc2nnccc12 + C (methane) = C=NO + CC(C)Oc1cccc2nnccc12: 21.1
CC(C=NO)Oc1cccc2nnccc12 + O[N+](=O)[O-] (nitric acid) = CC(C=NO)Oc1cc([N+](=O)[O-])cc2nnccc12 + O (water): -122.3
CC(C=NO)Oc1cccc2nnccc12 + ClCl (chlorine) = CC(C=NO)Oc1c(Cl)ccc2nnccc12 + Cl (hydrogen chloride): -109.5
CC(C=NO)Oc1cccc2nnccc12 + C (methane) = CC (ethane) + ON=CCOc1cccc2nnccc12: 28.9
O=C(NC(CO)[N+](=O)[O-])c1ccccc1 + O[N+](=O)[O-] (nitric acid) = O=C(NC(CO)[N+](=O)[O-])c1ccc([N+](=O)[O-])cc1 + O (water): -117.1
O=C(NC(CO)[N+](=O)[O-])c1ccccc1 = C=C(NC(=O)c1ccccc1)[N+](=O)[O-] + O (water): 44.2
O=C(NC(CO)[N+](=O)[O-])c1ccccc1 + C (methane) = CC(NC(=O)c1ccccc1)[N+](=O)[O-] + CO (methanol): 25.9
O=C(NC(CO)[N+](=O)[O-])c1ccccc1 + ClCl (chlorine) = O=C(NC(CO)[N+](=O)[O-])c1cccc(Cl)c1 + Cl (hydrogen chloride): -120.1
O=C(NC(CO)[N+](=O)[O-])c1ccccc1 + 3 [H][H] (hydrogen) = NC(CO)NC(=O)c1ccccc1 + 2 O (water): -445.8
O=C(NC(CO)[N+](=O)[O-])c1ccccc1 + ClCl (chlorine) = O=C(NC(Cl)(CO)[N+](=O)[O-])c1ccccc1 + Cl (hydrogen chloride): -98.2
O=C(NC(CO)[N+](=O)[O-])c1ccccc1 + O[N+](=O)[O-] (nitric acid) = O=C(NC(CO)[N+](=O)[O-])c1ccccc1[N+](=O)[O-] + O (water): -99.1
O=C(NC(CO)[N+](=O)[O-])c1ccccc1 + ClCl (chlorine) = O=C(NC(C(O)Cl)[N+](=O)[O-])c1ccccc1 + Cl (hydrogen chloride): -132.7
CNC(=O)COS(=O)(=O)O + C (methane) = CCOS(=O)(=O)O + CNC=O: 43.8
CNC(=O)COS(=O)(=O)O + ClCl (chlorine) = O=C(COS(=O)(=O)O)NCCl + Cl (hydrogen chloride): -114.2
CNC(=O)COS(=O)(=O)O + O (water) = CNC(=O)CO + O=S(=O)(O)O: 29.7
CNC(=O)COS(=O)(=O)O + O (water) = CN (methylamine) + O=C(O)COS(=O)(=O)O: 41.4
CNC(=O)COS(=O)(=O)O + C (methane) = CNC(C)=O (N-methylacetamide) + COS(=O)(=O)O: 33.3
CNC(=O)COS(=O)(=O)O + ClCl (chlorine) = CNC(=O)C(Cl)OS(=O)(=O)O + Cl (hydrogen chloride): -112.1
O=C(NC(F)Cl)c1ccccc1 + O (water) = O=C(NC(O)F)c1ccccc1 + Cl (hydrogen chloride): -27.8
O=C(NC(F)Cl)c1ccccc1 + O (water) = NC(F)Cl + O=C(O)c1ccccc1 (benzoic acid): -1.3
O=C(NC(F)Cl)c1ccccc1 + O[N+](=O)[O-] (nitric acid) = O=C(NC(F)Cl)c1cccc([N+](=O)[O-])c1 + O (water): -120.9
O=C(NC(F)Cl)c1ccccc1 + C (methane) = Cc1ccccc1 (toluene) + O=CNC(F)Cl: 39.0
O=C(NC(F)Cl)c1ccccc1 + ClCl (chlorine) = O=C(NC(F)(Cl)Cl)c1ccccc1 + Cl (hydrogen chloride): -87.9
O=C(NC(F)Cl)c1ccccc1 + ClCl (chlorine) = O=C(NC(F)Cl)c1ccccc1Cl + Cl (hydrogen chloride): -111.1
O=C(NC(F)Cl)c1ccccc1 + ClCl (chlorine) = O=C(NC(F)Cl)c1ccc(Cl)cc1 + Cl (hydrogen chloride): -120.8
O=C(NC(F)Cl)c1ccccc1 + O[N+](=O)[O-] (nitric acid) = O=C(NC(F)Cl)c1ccc([N+](=O)[O-])cc1 + O (water): -119.2